Interaction energies (computed, isolated molecules, molecules kept rigid in the shapes that they have in contact, zero with the same shapes far apart, machine-learned potential, ±0.4 kJ/mol)

O=C(CO)CO and chloroform (ClC(Cl)Cl), C···Cl

| distance (Å) | energy (kJ/mol) |
| --- | --- |
| 2.91 | -13 |
| 3.11 | -24 |
| 3.31 | -26 |
| 3.51 | -25 |
| 3.71 | -22 |
| 4.01 | -17 |
| 4.31 | -12 |
| 4.81 | -7 |
| 5.31 | -4 |
| 6.31 | -1 |
| 7.31 | -1 |
| 9.31 | 0 |

COCC(N)=S and acetamide (CC(N)=O), S···H

| distance (Å) | energy (kJ/mol) |
| --- | --- |
| 1.99 | -26 |
| 2.19 | -58 |
| 2.39 | -64 |
| 2.59 | -61 |
| 2.79 | -53 |
| 3.09 | -41 |
| 3.39 | -31 |
| 3.89 | -20 |
| 4.39 | -13 |
| 5.39 | -6 |
| 6.39 | -3 |
| 8.39 | -1 |

C=C=CC and toluene (Cc1ccccc1), C···C

| distance (Å) | energy (kJ/mol) |
| --- | --- |
| 3.11 | -6 |
| 3.31 | -13 |
| 3.51 | -15 |
| 3.71 | -14 |
| 3.91 | -12 |
| 4.21 | -9 |
| 4.51 | -7 |
| 5.01 | -4 |
| 5.51 | -2 |
| 6.51 | -1 |
| 7.51 | 0 |
| 9.51 | 0 |

OCC[C@@H]1CO1 and tetrahydrofuran (C1CCOC1), H···O

| distance (Å) | energy (kJ/mol) |
| --- | --- |
| 1.50 | -13 |
| 1.70 | -33 |
| 1.90 | -38 |
| 2.10 | -35 |
| 2.30 | -31 |
| 2.60 | -24 |
| 2.90 | -17 |
| 3.40 | -11 |
| 3.90 | -7 |
| 4.90 | -3 |
| 5.90 | -1 |
| 7.90 | 0 |

C=C(S)[C@@H]1CO1 and benzonitrile (N#Cc1ccccc1), S···C

| distance (Å) | energy (kJ/mol) |
| --- | --- |
| 3.33 | -16 |
| 3.53 | -23 |
| 3.73 | -24 |
| 3.93 | -23 |
| 4.13 | -21 |
| 4.43 | -17 |
| 4.73 | -13 |
| 5.23 | -8 |
| 5.73 | -5 |
| 6.73 | -2 |
| 7.73 | -1 |
| 9.73 | 0 |

Nn1cccc1 and ethylene oxide (C1CO1), H···O

| distance (Å) | energy (kJ/mol) |
| --- | --- |
| 1.69 | -12 |
| 1.89 | -30 |
| 2.09 | -34 |
| 2.29 | -32 |
| 2.49 | -27 |
| 2.79 | -21 |
| 3.09 | -16 |
| 3.59 | -10 |
| 4.09 | -6 |
| 5.09 | -3 |
| 6.09 | -1 |
| 8.09 | 0 |